Calculated positions (Å), molecules relaxed and distorted. Atoms in the order of the SMILES, hydrogens last

CO/C(CC=O)=N/Cc1ccco1

3424 meV higher:
24
positions
C -2.587 -2.154 0.078
O -1.938 -1.379 -0.961
C -0.620 -1.154 -0.963
C -0.143 -0.482 -2.080
C -0.723 0.883 -2.154
O -0.702 1.402 -3.216
N -0.152 -1.469 0.256
C 1.248 -0.984 0.620
C 1.333 0.466 1.155
C 1.570 0.926 2.254
C 1.428 2.361 2.251
C 1.083 2.519 0.887
O 0.939 1.343 0.182
H -3.645 -2.330 -0.433
H -2.738 -1.473 0.853
H -2.050 -3.101 0.265
H 0.841 -0.251 -1.826
H -0.221 -1.137 -3.014
H -1.315 1.257 -1.263
H 1.595 -1.518 1.300
H 1.923 -1.023 -0.261
H 2.020 0.447 3.180
H 1.627 3.226 2.882
H 0.853 3.430 0.378

Relaxed:
24
positions
C -2.613 -2.141 -0.009
O -1.925 -1.491 -1.077
C -0.646 -1.141 -0.827
C -0.100 -0.418 -2.021
C -0.789 0.922 -2.214
O -0.720 1.544 -3.244
N -0.119 -1.398 0.296
C 1.252 -0.983 0.559
C 1.323 0.408 1.081
C 1.671 0.939 2.278
C 1.523 2.359 2.152
C 1.094 2.579 0.888
O 0.966 1.401 0.214
H -3.612 -2.330 -0.384
H -2.642 -1.501 0.870
H -2.115 -3.071 0.254
H 0.965 -0.222 -1.924
H -0.261 -1.008 -2.922
H -1.352 1.309 -1.350
H 1.659 -1.640 1.325
H 1.893 -1.078 -0.323
H 1.990 0.385 3.143
H 1.711 3.109 2.899
H 0.846 3.465 0.334

C=C[C@@H](O)S/C=C\P(C)C

9079 meV higher:
23
positions
C 2.719 -1.906 -2.077
C 2.836 -1.682 -0.736
C 2.752 -0.445 0.106
O 3.021 0.653 -0.987
S 1.131 -0.230 0.779
C 0.217 -0.074 -0.386
C -1.328 0.142 -0.219
P -1.945 0.300 1.321
C -1.883 2.065 1.699
C -3.688 0.003 0.706
H 3.019 -1.049 -2.501
H 2.656 -2.761 -2.551
H 2.285 -2.603 -0.015
H 3.443 -0.690 0.909
H 3.142 1.182 -0.320
H 0.552 -0.262 -1.472
H -1.748 -0.003 -1.080
H -0.539 2.199 1.924
H -1.995 2.416 0.763
H -2.425 2.085 2.388
H -4.167 0.790 -0.074
H -4.339 0.541 1.594
H -4.111 -0.822 0.376

Relaxed:
23
positions
C 2.886 -1.908 -2.027
C 2.699 -1.790 -0.715
C 2.781 -0.499 0.030
O 3.150 0.530 -0.850
S 1.223 -0.136 0.919
C 0.113 -0.104 -0.435
C -1.212 0.034 -0.296
P -2.038 0.165 1.314
C -1.818 1.966 1.631
C -3.783 0.173 0.745
H 3.126 -1.048 -2.634
H 2.808 -2.871 -2.508
H 2.461 -2.651 -0.104
H 3.495 -0.595 0.854
H 3.066 1.361 -0.376
H 0.585 -0.168 -1.408
H -1.812 0.063 -1.200
H -0.761 2.167 1.805
H -2.165 2.574 0.796
H -2.369 2.239 2.531
H -3.950 0.901 -0.049
H -4.430 0.416 1.587
H -4.056 -0.818 0.387

c1coc([C@H]2O[C@H]2c2ccco2)c1

Relaxed:
21
positions
C 2.891 -0.043 -0.669
C 2.782 -1.392 -0.634
O 1.818 -1.772 0.250
C 1.305 -0.627 0.780
C 0.237 -0.806 1.768
O -0.296 0.389 2.328
C -1.165 -0.396 1.519
C -1.605 0.224 0.265
C -1.361 1.421 -0.321
C -2.100 1.416 -1.549
C -2.730 0.219 -1.605
O -2.443 -0.527 -0.503
C 1.924 0.461 0.259
H 3.573 0.524 -1.277
H 3.286 -2.190 -1.145
H 0.390 -1.614 2.475
H -1.934 -0.933 2.064
H -0.747 2.204 0.081
H -2.154 2.198 -2.284
H -3.388 -0.239 -2.321
H 1.718 1.484 0.516

337 meV higher:
21
positions
C 2.900 -0.073 -0.692
C 2.774 -1.386 -0.632
O 1.846 -1.791 0.246
C 1.323 -0.619 0.802
C 0.256 -0.783 1.791
O -0.254 0.393 2.334
C -1.156 -0.391 1.542
C -1.569 0.236 0.286
C -1.355 1.418 -0.297
C -2.100 1.449 -1.564
C -2.701 0.190 -1.588
O -2.458 -0.556 -0.509
C 1.927 0.473 0.264
H 3.578 0.551 -1.245
H 3.270 -2.177 -1.160
H 0.391 -1.600 2.472
H -1.904 -0.967 2.077
H -0.769 2.221 0.099
H -2.112 2.230 -2.279
H -3.389 -0.273 -2.304
H 1.724 1.486 0.517

Nc1ccc(CO/C=C\c2ccco2)cc1

455 meV higher:
29
positions
N 1.775 4.446 0.960
C 1.734 3.125 0.511
C 0.972 2.169 1.191
C 0.975 0.845 0.783
C 1.734 0.436 -0.313
C 1.754 -1.006 -0.734
O 0.470 -1.621 -0.638
C -0.440 -1.138 -1.518
C -1.752 -1.369 -1.377
C -2.354 -2.089 -0.285
C -1.879 -2.752 0.811
C -3.022 -3.184 1.422
C -4.105 -2.845 0.798
O -3.721 -2.143 -0.300
C 2.484 1.390 -0.992
C 2.493 2.719 -0.586
H 2.016 5.116 0.249
H 0.957 4.734 1.470
H 0.376 2.471 2.043
H 0.367 0.121 1.308
H 2.391 -1.602 -0.084
H 2.131 -1.097 -1.757
H -0.049 -0.566 -2.350
H -2.415 -0.984 -2.137
H -0.843 -2.874 1.064
H -3.039 -3.812 2.424
H -5.163 -2.976 0.926
H 3.070 1.098 -1.855
H 3.087 3.447 -1.124

Relaxed:
29
positions
N 1.775 4.446 0.960
C 1.734 3.125 0.511
C 0.972 2.169 1.191
C 0.975 0.845 0.783
C 1.734 0.436 -0.313
C 1.754 -1.006 -0.734
O 0.470 -1.621 -0.638
C -0.440 -1.138 -1.518
C -1.752 -1.369 -1.377
C -2.354 -2.089 -0.285
C -1.879 -2.752 0.811
C -3.024 -3.242 1.513
C -4.105 -2.845 0.798
O -3.721 -2.143 -0.300
C 2.484 1.390 -0.992
C 2.493 2.719 -0.586
H 2.016 5.116 0.249
H 0.957 4.734 1.470
H 0.376 2.471 2.043
H 0.367 0.121 1.308
H 2.391 -1.602 -0.084
H 2.131 -1.097 -1.757
H -0.049 -0.566 -2.350
H -2.415 -0.984 -2.137
H -0.843 -2.874 1.064
H -3.039 -3.812 2.424
H -5.163 -2.976 0.926
H 3.070 1.098 -1.855
H 3.087 3.447 -1.124

O=C(O)Cc1cccc(CC2CCC2)c1

625 meV higher:
31
positions
O 0.845 -0.952 4.477
C 1.300 -0.957 3.372
O 1.993 0.111 2.896
C 1.307 -2.086 2.415
C 0.171 -1.841 1.417
C -1.066 -2.248 1.698
C -2.138 -2.060 0.730
C -1.875 -1.415 -0.460
C -0.515 -0.984 -0.716
C -0.210 -0.235 -1.949
C -0.549 1.259 -1.771
C 0.355 2.110 -0.819
C 0.232 3.299 -1.830
C -0.154 2.283 -2.883
C 0.483 -1.241 0.213
H 1.913 0.804 3.561
H 1.129 -3.018 2.975
H 2.272 -2.152 1.889
H -1.300 -2.820 2.639
H -3.145 -2.368 0.989
H -2.642 -1.251 -1.177
H 0.772 -0.293 -2.290
H -0.863 -0.606 -2.794
H -1.581 1.435 -1.538
H 1.371 1.704 -0.826
H 0.017 2.212 0.207
H 1.132 3.886 -1.918
H -0.572 3.868 -1.540
H -0.921 2.581 -3.635
H 0.736 1.894 -3.438
H 1.475 -0.912 -0.040

Relaxed:
31
positions
O 0.823 -0.967 4.494
C 1.331 -0.958 3.405
O 1.978 0.118 2.909
C 1.304 -2.095 2.416
C 0.201 -1.873 1.407
C -1.098 -2.284 1.689
C -2.115 -2.054 0.769
C -1.839 -1.405 -0.429
C -0.544 -0.980 -0.725
C -0.261 -0.206 -1.983
C -0.536 1.277 -1.791
C 0.359 2.081 -0.823
C 0.250 3.275 -1.798
C -0.138 2.270 -2.905
C 0.466 -1.224 0.203
H 1.904 0.810 3.580
H 1.130 -3.009 2.976
H 2.267 -2.153 1.913
H -1.313 -2.782 2.626
H -3.122 -2.381 0.985
H -2.634 -1.228 -1.142
H 0.784 -0.336 -2.272
H -0.875 -0.588 -2.802
H -1.585 1.424 -1.521
H 1.373 1.677 -0.813
H 0.021 2.213 0.203
H 1.134 3.888 -1.954
H -0.589 3.919 -1.540
H -0.897 2.562 -3.628
H 0.745 1.912 -3.437
H 1.477 -0.901 -0.014

CO[P@@](=O)(O)OCc1ccc(C)cc1

Relaxed:
27
positions
C -2.291 -1.585 3.887
O -1.043 -1.703 3.192
P -0.687 -0.597 2.148
O -0.752 0.801 2.565
O 0.739 -1.122 1.729
O -1.679 -0.929 0.955
C -1.885 0.091 -0.050
C -0.631 0.350 -0.833
C 0.188 1.432 -0.522
C 1.388 1.624 -1.203
C 1.791 0.748 -2.207
C 3.071 0.968 -2.962
C 0.963 -0.334 -2.514
C -0.232 -0.532 -1.838
H -3.118 -1.725 3.194
H -2.364 -0.610 4.363
H -2.299 -2.369 4.635
H 1.221 -0.448 1.238
H -2.673 -0.305 -0.685
H -2.229 0.999 0.444
H -0.103 2.108 0.271
H 2.016 2.468 -0.949
H 2.873 1.430 -3.930
H 3.584 0.025 -3.147
H 3.744 1.623 -2.412
H 1.261 -1.029 -3.289
H -0.856 -1.382 -2.080

994 meV higher:
27
positions
C -2.291 -1.585 3.887
O -1.043 -1.703 3.192
P -0.687 -0.597 2.148
O -0.752 0.801 2.565
O 0.739 -1.122 1.729
O -1.679 -0.929 0.955
C -1.885 0.091 -0.050
C -0.631 0.350 -0.833
C 0.188 1.432 -0.522
C 1.388 1.624 -1.203
C 1.791 0.748 -2.207
C 3.071 0.968 -2.962
C 0.963 -0.334 -2.514
C -0.232 -0.532 -1.838
H -3.118 -1.725 3.194
H -2.364 -0.610 4.363
H -2.299 -2.369 4.635
H 1.221 -0.448 1.238
H -2.673 -0.305 -0.685
H -2.229 0.999 0.444
H -0.103 2.108 0.271
H 2.016 2.468 -0.949
H 2.873 1.430 -3.930
H 3.738 -0.257 -3.203
H 3.744 1.623 -2.412
H 1.261 -1.029 -3.289
H -0.856 -1.382 -2.080